Geometry, computed (gas phase, Å, at the energy minimum):

**CO[C@H]1CO[C@@H]2OCCCC[C@@H]21, C9H16O3**

Rotational constants (GHz): 1.632, 0.710, 0.538

28
CO[C@H]1CO[C@@H]2OCCCC[C@@H]21
H -1.852 -0.799 -2.003
H 1.837 1.327 1.116
C 1.078 -0.525 0.291
H -0.713 2.096 0.020
C 2.384 1.261 -0.975
C -1.407 -1.133 0.091
C -2.227 -0.501 -1.021
C 2.132 0.584 0.368
O -2.076 0.906 -0.852
O -2.275 -1.426 1.169
H -0.922 -2.060 -0.239
C -0.362 -0.048 0.426
H -0.812 -1.560 2.643
H -3.281 -0.744 -0.932
H -1.218 -3.082 1.822
H 2.683 0.500 -1.701
H -2.370 -2.346 2.961
H 1.410 2.391 -2.523
O 0.033 1.201 -1.659
H 1.194 -1.054 -0.658
C -0.754 1.130 -0.489
C 1.188 2.013 -1.526
H 3.215 1.966 -0.890
H 3.073 0.155 0.717
C -1.627 -2.138 2.197
H 0.954 2.873 -0.887
H -0.543 0.273 1.454
H 1.259 -1.259 1.079

**COC(=O)N1CCCc2nc[nH]c21, C8H11N3O2**

Rotational constants (GHz): 1.497, 0.631, 0.452

24
COC(=O)N1CCCc2nc[nH]c21
H -0.565 2.081 0.583
O -2.335 1.003 -0.400
H -0.407 -2.547 -0.828
C -3.699 0.800 -0.783
C 1.367 1.376 1.252
H -4.166 1.775 -0.707
N -0.312 0.119 -0.045
H 0.962 0.965 2.178
C 0.653 -0.888 -0.103
N 0.480 -2.170 -0.539
H 1.700 2.393 1.461
C 0.241 1.452 0.223
H 3.119 1.034 0.018
C 1.704 -2.766 -0.442
H 0.618 1.872 -0.713
O -2.030 -1.207 -0.740
N 2.621 -1.947 0.016
C 1.968 -0.755 0.235
H -4.180 0.091 -0.115
H 3.213 0.296 1.607
C 2.537 0.508 0.779
H 1.858 -3.795 -0.714
H -3.753 0.426 -1.801
C -1.593 -0.117 -0.422

**NS(=O)(=O)[C@H]1C[C@@H](B(O)O)OCO1, C4H10BNO6S**

Rotational constants (GHz): 1.390, 0.404, 0.349

23
NS(=O)(=O)[C@H]1C[C@@H](B(O)O)OCO1
O 3.432 -0.683 -1.125
C 0.194 0.667 -0.104
H 2.135 2.108 -1.795
O -1.104 -1.303 0.399
H 0.102 1.707 -0.419
H 0.730 0.633 0.845
H 3.039 -1.526 -0.880
S -2.115 0.857 1.401
B 2.466 0.237 -1.327
H 0.408 -0.064 -2.114
H -0.985 1.389 3.228
O -3.367 0.186 1.501
H -0.383 -3.035 -0.317
C 0.935 -0.166 -1.152
O 0.895 -1.548 -0.769
C -0.419 -1.995 -0.618
H -1.811 0.226 -0.800
C -1.186 0.067 0.090
H -1.616 -0.180 3.308
O 2.856 1.493 -1.671
H -0.961 -1.872 -1.565
N -1.218 0.543 2.729
O -2.025 2.261 1.153